Conformers of O/N=C\c1cnc(CNO)nc1 (calculated, isolated molecules, atoms numbered as in the SMILES, hydrogens last, from a machine-learned potential, ±0.4 kJ/mol):

conformer: shape | ΔE (kJ/mol)
1: H13-O1-N2-C3 -180°; N2-C3-C4-C5 -179°; N6-C7-C8-N9 -136°; C7-C8-N9-O10 58°; C8-N9-O10-H19 124° | 0.0
2: H13-O1-N2-C3 -180°; N2-C3-C4-C5 179°; N6-C7-C8-N9 42°; C7-C8-N9-O10 58°; C8-N9-O10-H19 123° | 0.2
3: H13-O1-N2-C3 -180°; N2-C3-C4-C5 179°; N6-C7-C8-N9 142°; C7-C8-N9-O10 165°; C8-N9-O10-H19 124° | 4.3